**Vibrations (computed, gas phase, harmonic)**

CC(=O)O/C=C/C=C/S, C6H8O2S

Frequencies (harmonic, cm-1): 48, 56, 71, 79, 137, 205, 211, 262, 274, 361, 365, 471, 536, 597, 656, 794, 799, 857, 925, 927, 964, 985, 1011, 1071, 1143, 1178, 1248, 1262, 1315, 1315, 1343, 1410, 1480, 1487, 1636, 1708, 1817, 2705, 3068, 3142, 3152, 3175, 3178, 3185, 3227
Zero-point energy: 79.8 kcal/mol
Entropy at 298.15 K (vibrations below 60 cm^-1 counted as 60): 435.3 J/(mol K)
Rotational constants (GHz): 7.693, 0.357, 0.342

O[C@@H](/C=C\C1CCC1)c1ccc(F)cc1, C13H15FO

Frequencies (harmonic, cm-1): 15, 20, 39, 82, 106, 141, 179, 213, 254, 295, 334, 347, 384, 415, 421, 426, 502, 522, 575, 607, 643, 647, 720, 758, 785, 793, 816, 830, 848, 878, 910, 940, 952, 958, 976, 983, 1008, 1033, 1036, 1042, 1090, 1104, 1117, 1172, 1176, 1202, 1206, 1231, 1243, 1257, 1258, 1262, 1272, 1281, 1284, 1319, 1323, 1339, 1361, 1406, 1439, 1450, 1482, 1491, 1516, 1552, 1645, 1660, 1702, 3031, 3055, 3058, 3071, 3077, 3114, 3118, 3124, 3135, 3157, 3171, 3210, 3215, 3227, 3843
Zero-point energy: 157.1 kcal/mol
Entropy at 298.15 K (vibrations below 60 cm^-1 counted as 60): 493.8 J/(mol K)
Rotational constants (GHz): 1.161, 0.274, 0.231

ClC[C@@H]1CCCCN1, C6H12ClN

Frequencies (harmonic, cm-1): 96, 128, 200, 248, 314, 339, 450, 453, 481, 568, 759, 789, 829, 840, 875, 906, 950, 975, 1009, 1078, 1095, 1120, 1139, 1168, 1179, 1218, 1238, 1288, 1300, 1305, 1346, 1371, 1373, 1390, 1399, 1420, 1473, 1481, 1489, 1498, 1501, 1512, 2928, 2938, 3024, 3030, 3041, 3079, 3084, 3088, 3090, 3094, 3158, 3521
Zero-point energy: 112.5 kcal/mol
Entropy at 298.15 K (vibrations below 60 cm^-1 counted as 60): 366.3 J/(mol K)
Rotational constants (GHz): 3.890, 0.929, 0.792

CNC(=O)N(B(O)OC(C)=O)c1nn[nH]n1, C5H9BN6O4

Frequencies (harmonic, cm-1): 20, 37, 44, 62, 82, 92, 104, 117, 137, 154, 188, 220, 262, 322, 357, 386, 442, 451, 469, 512, 545, 581, 596, 650, 675, 734, 765, 776, 800, 845, 850, 990, 1005, 1028, 1043, 1077, 1088, 1136, 1151, 1161, 1176, 1198, 1207, 1235, 1269, 1320, 1364, 1390, 1408, 1460, 1468, 1485, 1491, 1495, 1507, 1521, 1566, 1592, 1736, 1840, 3055, 3066, 3132, 3146, 3162, 3182, 3524, 3636, 3659
Zero-point energy: 114.7 kcal/mol
Entropy at 298.15 K (vibrations below 60 cm^-1 counted as 60): 539.1 J/(mol K)
Rotational constants (GHz): 0.717, 0.415, 0.284

FC(F)CCc1cccnc1, C8H9F2N

Frequencies (harmonic, cm-1): 34, 46, 71, 158, 191, 290, 345, 406, 435, 471, 512, 575, 600, 637, 728, 788, 800, 841, 948, 961, 972, 1004, 1006, 1044, 1063, 1083, 1117, 1139, 1153, 1193, 1224, 1249, 1264, 1277, 1353, 1371, 1378, 1409, 1449, 1461, 1484, 1500, 1515, 1622, 1642, 3058, 3061, 3101, 3109, 3121, 3148, 3177, 3181, 3209
Zero-point energy: 100.0 kcal/mol
Entropy at 298.15 K (vibrations below 60 cm^-1 counted as 60): 412.5 J/(mol K)
Rotational constants (GHz): 2.205, 0.609, 0.575